## Calculated conformers (gas phase, atoms numbered as in the SMILES, hydrogens last, ±0.4 kJ/mol)

### C=CCC=C=CCC(C)=O

conformer: shape | energy above the lowest (kJ/mol)
1: C1-C2-C3-C4 8°; C2-C3-C4-C5 -115°; C5-C6-C7-C8 -131°; C6-C7-C8-C9 166° | 0.0
2: C1-C2-C3-C4 -116°; C2-C3-C4-C5 -115°; C5-C6-C7-C8 112°; C6-C7-C8-C9 -82° | 0.0
3: C1-C2-C3-C4 -117°; C2-C3-C4-C5 -115°; C5-C6-C7-C8 -111°; C6-C7-C8-C9 84° | 0.1
4: C1-C2-C3-C4 -117°; C2-C3-C4-C5 -115°; C5-C6-C7-C8 131°; C6-C7-C8-C9 -165° | 0.1
5: C1-C2-C3-C4 -117°; C2-C3-C4-C5 -117°; C5-C6-C7-C8 -131°; C6-C7-C8-C9 166° | 0.3

### CN(/C=C/CCO)CCCO

1: C1-N2-C3-C4 -8°; C3-C4-C5-C6 103°; C4-C5-C6-O7 -62°; C5-C6-O7-H21 47°; C1-N2-C8-C9 -71° | 0.0
2: C1-N2-C3-C4 9°; C3-C4-C5-C6 125°; C4-C5-C6-O7 63°; C5-C6-O7-H21 -178°; C1-N2-C8-C9 -72° | 0.1
3: C1-N2-C3-C4 8°; C3-C4-C5-C6 -106°; C4-C5-C6-O7 62°; C5-C6-O7-H21 -45°; C1-N2-C8-C9 -80° | 1.7
4: C1-N2-C3-C4 7°; C3-C4-C5-C6 -104°; C4-C5-C6-O7 62°; C5-C6-O7-H21 -47°; C1-N2-C8-C9 71° | 1.9
5: C1-N2-C3-C4 5°; C3-C4-C5-C6 -106°; C4-C5-C6-O7 60°; C5-C6-O7-H21 -45°; C1-N2-C8-C9 -105° | 3.8